## Reaction energies (calculated, gas phase, 298.15 K, from a machine-learned potential, ±3 kJ/mol)

reaction: reaction enthalpy (kJ/mol), Gibbs energy of reaction (kJ/mol)
- C=Cc1cc(CO)no1 + Cl (hydrogen chloride) = OCc1cc(CCCl)on1: -51.4, -7.5
- C=Cc1cc(CO)no1 + O[N+](=O)[O-] (nitric acid) = C=Cc1onc(CO)c1[N+](=O)[O-] + O (water): -111.2, -102.0
- C=Cc1cc(CO)no1 + [H][H] (hydrogen) = CCc1cc(CO)no1: -120.1, -85.4
- C=Cc1cc(CO)no1 + Br (hydrogen bromide) = CC(Br)c1cc(CO)no1: -59.8, -15.2
- C=Cc1cc(S)on1 + Br (hydrogen bromide) = Sc1cc(CCBr)no1: -62.1, -17.6
- C=Cc1cc(S)on1 + Cl (hydrogen chloride) = Sc1cc(CCCl)no1: -53.6, -9.6
- C=Cc1cc(S)on1 + BrBr (bromine) = Sc1cc(C(Br)CBr)no1: -103.5, -56.5
- C=Cc1cc(S)on1 + C=CC=C (1,3-butadiene) = Sc1cc(C2CC=CCC2)no1: -160.6, -99.9
- CC#Cc1ccno1 + [H][H] (hydrogen) = CC=Cc1ccno1: -177.4, -136.9
- CC#Cc1ccno1 + O[N+](=O)[O-] (nitric acid) = CC#Cc1oncc1[N+](=O)[O-] + O (water): -98.4, -93.4
- CC#Cc1ccno1 + ClCl (chlorine) = CC#Cc1oncc1Cl + Cl (hydrogen chloride): -103.0, -101.6
- CC#Cc1ccno1 + C (methane) = C#Cc1ccno1 + CC (ethane): 35.5, 36.7